# Electron affinities of radicals (computed, gas phase, 298.15 K, ±0.5 kcal/mol)

| radical | anion | electron affinity (kcal/mol) |
| --- | --- | --- |
| CCC=CC(=O)OCC[O] | CCC=CC(=O)OCC[O-] | 48.4 |
| N#CC[N]Nc1nnno1 | N#CC[N-]Nc1nnno1 | 51.8 |
| N#C[CH]NNc1nnno1 | N#C[CH-]NNc1nnno1 | 52.1 |
| N#CCN[N]c1nnno1 | N#CCN[N-]c1nnno1 | 66.4 |